**Geometry and vibrations (calculated, gas phase, Å, at the energy minimum)**

C=CC/C(C)=C/Oc1ccccc1, C12H14O:

27
C=CC/C(C)=C/Oc1ccccc1 C12H14O
H 1.437 3.544 0.639
C 1.078 -4.238 -0.817
C -0.383 -1.974 -1.521
H -1.542 2.990 0.101
C -0.452 -3.128 -2.298
C 0.435 -1.963 -0.396
H -0.971 -1.104 -1.776
C 1.164 -3.094 -0.038
H -1.861 1.362 2.101
C -0.496 2.683 0.022
C 0.366 3.701 0.711
H -0.262 1.749 2.710
H 0.598 0.502 -1.119
O 0.548 -0.880 0.436
H 1.786 -3.055 0.844
H 1.646 -5.114 -0.538
C -0.101 4.737 1.405
H 0.213 -5.151 -2.561
H -1.089 -3.138 -3.172
C 0.259 0.352 -0.100
C -0.804 1.101 2.020
H -1.164 4.914 1.501
H -0.672 0.069 2.333
C -0.328 1.309 0.617
H 0.565 5.436 1.892
H -0.242 2.650 -1.040
C 0.274 -4.260 -1.954

Harmonic vibrations (cm^-1): 27, 48, 52, 69, 94, 136, 200, 207, 267, 301, 346, 413, 420, 448, 487, 508, 559, 596, 624, 694, 704, 768, 834, 841, 851, 885, 910, 911, 936, 953, 980, 998, 1017, 1020, 1032, 1044, 1062, 1098, 1120, 1161, 1172, 1188, 1244, 1255, 1278, 1317, 1324, 1335, 1354, 1380, 1425, 1455, 1478, 1491, 1493, 1497, 1530, 1639, 1649, 1691, 1739, 3022, 3033, 3070, 3091, 3141, 3148, 3151, 3161, 3184, 3191, 3204, 3209, 3214, 3236
Zero-point energy: 142.4 kcal/mol
Entropy at 298.15 K (vibrations below 60 cm^-1 counted as 60): 476.6 J/(mol K)
Rotational constants (GHz): 2.755, 0.300, 0.286

C=CC/C(C)=C/[Si](C)(C)C, C9H18Si:

28
C=CC/C(C)=C/[Si](C)(C)C C9H18Si
H 1.111 -1.308 1.811
Si 0.203 1.617 -0.930
C 1.782 1.405 -1.912
H -1.823 -2.302 -0.380
C 0.568 2.531 0.661
H -2.094 -1.697 2.067
H -1.238 2.135 -2.882
H 2.237 2.375 -2.120
H 1.808 -1.919 0.324
H 1.580 0.917 -2.866
H 2.517 0.800 -1.380
H 1.756 -0.178 0.615
C 1.209 -1.108 0.743
C -0.142 -1.076 0.091
H -1.422 -3.500 3.549
H 0.981 3.518 0.448
C -0.961 -2.333 0.288
H -0.344 2.667 1.243
C -1.062 -3.455 2.531
C -1.427 -2.474 1.708
H 1.284 2.000 1.289
H -1.616 -0.156 -1.021
C -0.619 -0.027 -0.601
H -0.395 -4.242 2.203
H -0.361 -3.208 0.024
H -1.938 2.777 -1.397
C -1.002 2.629 -1.938
H -0.592 3.613 -2.170

Harmonic vibrations (cm^-1): 34, 50, 73, 80, 121, 135, 154, 165, 179, 188, 200, 204, 232, 251, 317, 331, 416, 461, 516, 623, 662, 677, 699, 700, 716, 766, 788, 829, 859, 864, 872, 887, 916, 935, 962, 1017, 1029, 1060, 1133, 1173, 1239, 1287, 1288, 1295, 1310, 1324, 1350, 1419, 1454, 1456, 1460, 1461, 1469, 1470, 1478, 1479, 1490, 1494, 1665, 1691, 3025, 3026, 3027, 3028, 3030, 3079, 3087, 3088, 3107, 3108, 3109, 3111, 3116, 3116, 3139, 3144, 3150, 3234
Zero-point energy: 152.4 kcal/mol
Entropy at 298.15 K (vibrations below 60 cm^-1 counted as 60): 508.0 J/(mol K)
Rotational constants (GHz): 2.116, 0.499, 0.484